Heats of reaction, computed (isolated molecules, 298.15 K, from a machine-learned potential, ±0.02 eV):

reaction                                                                                      type                                       reaction enthalpy (eV)  ΔG (eV)  log10 K
O=C(O)CCS + chlorine, ClCl = O=C(O)C(Cl)CS + hydrogen chloride, Cl                            chlorination of a saturated carbon         -1.121                  -1.097   18.5
O=C(O)CCS + methylamine, CN = CNC(=O)CCS + water, O                                           condensation of the acid with methylamine  -0.287                  -0.266   4.5
O=C(O)CCS + methane, C = acetic acid, CC(=O)O + CCS                                           exchange of groups with methane            0.130                   0.010    -0.2
O=C(O)CCS + chlorine, ClCl = O=C(O)CC(S)Cl + hydrogen chloride, Cl                            chlorination of a saturated carbon         -1.137                  -1.122   19.0
O=C(O)CCS + methane, C = CCCS + formic acid, O=CO                                             exchange of groups with methane            0.445                   0.347    -5.9
O=C(O)CCS = CCS + carbon dioxide, O=C=O                                                       loss of carbon dioxide                     -0.264                  -0.731   12.4
O=C(O)CCS + methanol, CO = COC(=O)CCS + water, O                                              esterification with methanol               -0.217                  -0.162   2.7
C#CCCCCOC + hydrogen, [H][H] = C=CCCCCOC                                                      hydrogenation of the C#C bond to C=C       -1.712                  -1.347   22.8
C#CCCCCOC + methane, C = propyne, C#CC + CCCCOC                                               exchange of groups with methane            0.113                   0.038    -0.6
C#CCCCCOC + chlorine, ClCl = C#CCCCC(Cl)OC + hydrogen chloride, Cl                            chlorination of a saturated carbon         -1.517                  -1.481   25.0
C#CCCCCOC + methane, C = acetylene, C#C + CCCCCOC                                             exchange of groups with methane            0.331                   0.303    -5.1
C#CCCCCOC + chlorine, ClCl = C#CCCC(Cl)COC + hydrogen chloride, Cl                            chlorination of a saturated carbon         -1.349                  -1.332   22.5
Cc1nnn(B(O)O)n1 + chlorine, ClCl = OB(O)n1nnc(CCl)n1 + hydrogen chloride, Cl                  chlorination of a saturated carbon         -1.299                  -1.248   21.1
C[N+](C)([O-])CC[SiH3] + methane, C = CC[N+](C)(C)[O-] + C[SiH3]                              exchange of groups with methane            0.239                   0.125    -2.1
C[N+](C)([O-])CC[SiH3] + methane, C = CC[SiH3] + C[N+](C)(C)[O-]                              exchange of groups with methane            0.443                   0.316    -5.3
C[N+](C)([O-])CC[SiH3] + chlorine, ClCl = C[N+]([O-])(CCl)CC[SiH3] + hydrogen chloride, Cl    chlorination of a saturated carbon         -1.173                  -1.169   19.8
C[N+](C)([O-])CC[SiH3] + chlorine, ClCl = C[N+](C)([O-])CC([SiH3])Cl + hydrogen chloride, Cl  chlorination of a saturated carbon         -1.213                  -1.182   20.0